Conformers, computed (gas phase, atoms numbered as in the SMILES, hydrogens last, ±0.1 kcal/mol)

**Cc1cccc(OCCC(F)(F)F)c1F**

conformer,shape,energy above the lowest (kcal/mol)
1,C5-C6-O7-C8 1°; C6-O7-C8-C9 179°; O7-C8-C9-C10 179°; C8-C9-C10-F11 179°,0.00
2,C5-C6-O7-C8 6°; C6-O7-C8-C9 77°; O7-C8-C9-C10 -174°; C8-C9-C10-F11 -177°,0.97
3,C5-C6-O7-C8 0°; C6-O7-C8-C9 -180°; O7-C8-C9-C10 -75°; C8-C9-C10-F11 63°,1.01
4,C5-C6-O7-C8 -134°; C6-O7-C8-C9 157°; O7-C8-C9-C10 177°; C8-C9-C10-F11 59°,1.58
5,C5-C6-O7-C8 -124°; C6-O7-C8-C9 157°; O7-C8-C9-C10 -74°; C8-C9-C10-F11 -56°,1.77

**CS[C@@]1(O)CC[C@@H]2C[C@@H](Cl)C[C@H]2S1**

conformer,shape,energy above the lowest (kcal/mol)
1,C1-S2-C3-O4 -58°; S2-C3-O4-H17 -58°; S2 on C3 equatorial; O4 on C3 axial; C8 on C7 equatorial; C11 on C12 equatorial,0.00
2,C1-S2-C3-O4 52°; S2-C3-O4-H17 -75°; S2 on C3 equatorial; O4 on C3 axial; C8 on C7 equatorial; C11 on C12 equatorial,0.62
3,C1-S2-C3-O4 -179°; S2-C3-O4-H17 -66°; S2 on C3 equatorial; O4 on C3 axial; C8 on C7 equatorial; C11 on C12 equatorial,0.64
4,C1-S2-C3-O4 57°; S2-C3-O4-H17 55°; S2 on C3 equatorial; O4 on C3 axial; C8 on C7 equatorial; C11 on C12 equatorial,1.36
5,C1-S2-C3-O4 -60°; S2-C3-O4-H17 -53°,4.78

**CS[C@@]1(O)CC[C@@H]2C[C@H](Cl)C[C@@H]2S1**

conformer,shape,energy above the lowest (kcal/mol)
1,C1-S2-C3-O4 -55°; S2-C3-O4-H17 -61°; S2 on C3 equatorial; O4 on C3 axial; C8 on C7 equatorial; C11 on C12 axial,0.00
2,C1-S2-C3-O4 -177°; S2-C3-O4-H17 -68°; S2 on C3 equatorial; O4 on C3 axial; C8 on C7 equatorial; C11 on C12 axial,0.51
3,C1-S2-C3-O4 59°; S2-C3-O4-H17 54°; S2 on C3 equatorial; O4 on C3 axial; C8 on C7 equatorial; C11 on C12 axial,1.12
4,C1-S2-C3-O4 -64°; S2-C3-O4-H17 -53°,1.94
5,C1-S2-C3-O4 58°; S2-C3-O4-H17 44°,2.24